## Conformers (computed, isolated molecules, atoms numbered as in the SMILES, hydrogens last, ±0.004 eV)

### CC(C)(C)[C@H]1C[C@H](OC(=O)c2sncc2CCO)CCN1

conformer: shape | energy above the lowest (eV)
- 1: C1-C2-C5-C6 -58°; C6-C7-O8-C9 158°; C7-O8-C9-O10 -2°; O8-C9-C11-S12 -7°; C14-C15-C16-C17 -93°; C2 on C5 equatorial; O8 on C7 axial | 0.000
- 2: C1-C2-C5-C6 64°; C6-C7-O8-C9 79°; C7-O8-C9-O10 4°; O8-C9-C11-S12 5°; C14-C15-C16-C17 97°; C2 on C5 equatorial; O8 on C7 axial | 0.022
- 3: C1-C2-C5-C6 -177°; C6-C7-O8-C9 78°; C7-O8-C9-O10 2°; O8-C9-C11-S12 2°; C14-C15-C16-C17 99°; C2 on C5 equatorial; O8 on C7 axial | 0.027
- 4: C1-C2-C5-C6 -63°; C6-C7-O8-C9 154°; C7-O8-C9-O10 -2°; O8-C9-C11-S12 170°; C14-C15-C16-C17 -94°; C2 on C5 equatorial; O8 on C7 axial | 0.028
- 5: C1-C2-C5-C6 -59°; C6-C7-O8-C9 157°; C7-O8-C9-O10 -2°; O8-C9-C11-S12 -3°; C14-C15-C16-C17 -2°; C2 on C5 equatorial; O8 on C7 axial | 0.102

### CC(C)(C)[C@H]1C[C@@H](OC(=O)c2sncc2CCO)CCN1

- 1: C1-C2-C5-C6 50°; C6-C7-O8-C9 -81°; C7-O8-C9-O10 -4°; O8-C9-C11-S12 -9°; C14-C15-C16-C17 -91°; C2 on C5 equatorial; O8 on C7 equatorial; hydrogen bond O18-H···O10 1.99 Å | 0.000
- 2: C1-C2-C5-C6 -177°; C6-C7-O8-C9 -82°; C7-O8-C9-O10 -1°; O8-C9-C11-S12 -5°; C14-C15-C16-C17 -95°; C2 on C5 equatorial; O8 on C7 equatorial | 0.028
- 3: C1-C2-C5-C6 170°; C6-C7-O8-C9 -156°; C7-O8-C9-O10 1°; O8-C9-C11-S12 4°; C14-C15-C16-C17 96°; C2 on C5 equatorial; O8 on C7 equatorial | 0.060
- 4: C1-C2-C5-C6 -70°; C6-C7-O8-C9 -83°; C7-O8-C9-O10 -2°; O8-C9-C11-S12 3°; C14-C15-C16-C17 95°; C2 on C5 equatorial; O8 on C7 equatorial | 0.069
- 5: C1-C2-C5-C6 52°; C6-C7-O8-C9 -81°; C7-O8-C9-O10 -2°; O8-C9-C11-S12 -2°; C14-C15-C16-C17 20°; C2 on C5 equatorial; O8 on C7 equatorial | 0.128

### C=C[C@H](NC(C)=O)S/C=C\Br

- 1: C1-C2-C3-N4 -122°; C2-C3-N4-C5 138°; C3-N4-C5-C6 179°; C2-C3-S8-C9 -176°; C3-S8-C9-C10 -169° | 0.000
- 2: C1-C2-C3-N4 -126°; C2-C3-N4-C5 137°; C3-N4-C5-C6 177°; C2-C3-S8-C9 -176°; C3-S8-C9-C10 -169° | 0.000
- 3: C1-C2-C3-N4 2°; C2-C3-N4-C5 106°; C3-N4-C5-C6 175°; C2-C3-S8-C9 58°; C3-S8-C9-C10 160° | 0.040
- 4: C1-C2-C3-N4 -125°; C2-C3-N4-C5 131°; C3-N4-C5-C6 180°; C2-C3-S8-C9 -58°; C3-S8-C9-C10 -176° | 0.073
- 5: C1-C2-C3-N4 0°; C2-C3-N4-C5 82°; C3-N4-C5-C6 15°; C2-C3-S8-C9 -170°; C3-S8-C9-C10 175° | 0.120